Calculated geometry (gas phase, Å, at the energy minimum):

O=C[C@H](O)CC(=O)COc1ccccc1, C11H12O4:

Rotational constants (GHz): 0.869, 0.371, 0.322

27
C11H12O4
O 0.12 -1.09 3.76
O 1.77 0.90 3.29
C -0.58 0.58 -1.59
C 1.82 -0.60 -0.12
C -3.31 0.12 -1.35
C 1.68 -0.12 -1.56
C 1.80 -0.15 2.37
C -1.04 -0.70 -1.32
C -1.48 1.64 -1.74
H 2.64 0.31 -1.85
H 0.47 0.70 0.89
H -3.53 2.22 -1.74
C 1.51 0.38 0.97
C -2.41 -0.92 -1.20
H 1.47 -0.97 -2.20
H 2.79 -0.63 2.37
H -2.76 -1.92 -0.99
H 0.73 -2.10 2.12
H 2.10 1.28 0.81
H 1.13 0.65 3.97
O 0.74 0.92 -1.72
O 2.22 -1.73 0.09
H -0.36 -1.53 -1.21
H -1.09 2.63 -1.95
C 0.80 -1.21 2.77
H -4.37 -0.06 -1.26
C -2.84 1.40 -1.62

N#Cc1ccc(C[C@H](Cl)C(N)=O)cc1, C10H9ClN2O:

Rotational constants (GHz): 1.131, 0.353, 0.320

23
C10H9ClN2O
H -0.71 -1.30 1.35
H 2.95 -1.85 0.83
C -1.51 -1.50 -0.63
C -0.93 -0.79 0.42
C 1.95 -0.29 1.63
C 1.55 1.17 1.43
C -1.50 0.51 -1.98
C 0.03 1.31 1.41
C -1.79 -0.85 -1.83
O 1.53 -0.85 2.63
H -1.75 -2.55 -0.52
N 2.71 -0.88 0.70
C -2.39 -1.57 -2.92
H -0.70 2.26 -1.04
H 3.01 -0.39 -0.12
C -0.93 1.21 -0.92
H -0.21 2.37 1.35
H 1.95 1.72 2.28
C -0.63 0.56 0.28
Cl 2.28 1.93 -0.02
N -2.86 -2.16 -3.79
H -1.73 1.01 -2.91
H -0.33 0.93 2.36

CC(=O)c1csc(C=O)n1, C6H5NO2S:

Rotational constants (GHz): 2.738, 0.710, 0.566

15
C6H5NO2S
H 1.85 0.55 -2.07
C -2.17 -0.69 -1.01
H -2.87 -0.92 -1.81
C 1.14 0.37 1.32
C -0.85 -0.28 -1.61
H -2.56 0.11 -0.38
S 2.48 0.77 0.29
C 0.24 0.07 -0.66
C 1.26 0.42 2.78
H 0.33 0.15 3.32
C 1.50 0.45 -1.05
O -0.65 -0.22 -2.80
N 0.05 0.03 0.70
O 2.28 0.73 3.35
H -2.03 -1.55 -0.37

CC(C)(C)c1ncno1, C6H10N2O:

Rotational constants (GHz): 3.180, 1.286, 1.144

19
C6H10N2O
C 1.11 -0.64 1.25
H -1.36 0.07 2.18
H -1.77 -1.32 -0.56
C 0.27 0.47 -0.79
N -0.06 1.67 -1.16
O 1.09 -0.15 -1.65
C -1.07 0.61 1.28
H 0.59 2.67 -2.97
H -1.19 -2.10 0.92
C -0.88 -1.55 0.03
N 1.32 0.75 -2.70
H -0.56 1.53 1.57
H -1.96 0.88 0.72
H -0.23 -2.20 -0.57
H 1.65 0.26 1.54
H 1.78 -1.27 0.66
H 0.82 -1.18 2.14
C -0.15 -0.28 0.45
C 0.62 1.79 -2.35